# Proton affinities of CC12CCSC1CCO2 (computed, gas phase, 298.15 K, ±2 kJ/mol)

ion formed,atom,proton affinity (kJ/mol)
CC12CC[SH+]C1CCO2,S,854
CC12CCSC1CC[OH+]2,O,835